# Isomers, calculated (isolated molecules, 298.15 K, ±0.012 eV)

## C12H17N3O3S2

isomer: enthalpy above the lowest of these (eV)
O=C(O[C@H]1CS[C@@H]2C[C@H](CCO)NC[C@H]21)c1nncs1: 0.006
O=C(O[C@H]1CS[C@@H]2C[C@H](CCO)NC[C@@H]21)c1nncs1: 0.059
O=C(O[C@H]1CS[C@H]2C[C@@H](CCO)NC[C@H]12)c1nncs1: 0.000
O=C(O[C@H]1CS[C@H]2C[C@@H](CCO)NC[C@@H]12)c1nncs1: 0.193

## C20H28N2O

Cc1cccc(C(=O)N[C@]23CCC[C@]24CCCC[C@@H]4CNC3)c1: 0.031
Cc1cccc(C(=O)N[C@]23CCC[C@@]24CCCC[C@H]4CNC3)c1: 0.193
Cc1cccc(C(=O)N[C@]23CCC[C@@]24CCCC[C@@H]4CNC3)c1: 1.075
Cc1cccc(C(=O)N[C@]23CCC[C@]24CCCC[C@H]4CNC3)c1: 0.000

## C8H8ClF3

FC(F)(F)/C=C/C=C\C=C/CCl: 0.143
FC(F)(F)/C=C/C=C\C=C\CCl: 0.068
FC(F)(F)/C=C/C=C/C=C\CCl: 0.067
FC(F)(F)/C=C/C=C/C=C/CCl: 0.000

## C11H11N7O2

NNc1ccc(/C(=N\c2nnccc2O)C(N)=O)cn1: 0.112
NNc1ccc(/C(=N/c2nnccc2O)C(N)=O)cn1: 0.000

## C11H17F3O2

C[C@H]1C[C@@H]2CCC[C@H](OC(F)(F)F)C[C@H]2O1: 0.060
C[C@H]1C[C@H]2CCC[C@H](OC(F)(F)F)C[C@@H]2O1: 0.040
C[C@H]1C[C@@H]2CCC[C@@H](OC(F)(F)F)C[C@H]2O1: 0.053
C[C@H]1C[C@H]2CCC[C@H](OC(F)(F)F)C[C@H]2O1: 0.000

## C9H11FN4O

OCn1nnnc1C#C[C@H]1CCC[C@@H]1F: 0.051
OCn1nnnc1C#C[C@H]1CCC[C@H]1F: 0.000